Bond strengths (computed, gas phase, 298.15 K, some bonds left out, ±0.02 eV)

CSc1cc(OC(C)=O)cc(C2CC2)c1

| bond | radicals formed | bond dissociation enthalpy (eV) |
| --- | --- | --- |
| C-S | [CH3] + CC(=O)Oc1cc([S])cc(C2CC2)c1 | 2.910 |
| C-S | C[S] + CC(=O)Oc1c[c]cc(C2CC2)c1 | 3.742 |
| C-O | CSc1c[c]cc(C2CC2)c1 + CC([O])=O | 4.315 |
| C-O | CSc1cc([O])cc(C2CC2)c1 + C[C]=O | 3.244 |
| C-C | CSc1cc(O[C]=O)cc(C2CC2)c1 + [CH3] | 4.022 |
| C-C | CSc1c[c]cc(OC(C)=O)c1 + [CH]1CC1 | 4.894 |
| C-H | [CH2]Sc1cc(OC(C)=O)cc(C2CC2)c1 + [H] | 4.053 |
| C-H | CSc1[c]c(OC(C)=O)cc(C2CC2)c1 + [H] | 4.873 |
| C-H | [CH2]C(=O)Oc1cc(SC)cc(C2CC2)c1 + [H] | 4.270 |
| C-H | CSc1cc(OC(C)=O)[c]c(C2CC2)c1 + [H] | 4.957 |
| C-H | CSc1cc(OC(C)=O)cc([C]2CC2)c1 + [H] | 4.237 |
| C-H | CSc1cc(OC(C)=O)cc(C2[CH]C2)c1 + [H] | 4.679 |
| C-H | CSc1[c]c(C2CC2)cc(OC(C)=O)c1 + [H] | 4.863 |

O=CC1CN(Cc2ccccc2)CCO1

| bond | radicals formed | bond dissociation enthalpy (eV) |
| --- | --- | --- |
| C-C | [CH]=O + [CH]1CN(Cc2ccccc2)CCO1 | 3.499 |
| C-N | O=CC1C[N]CCO1 + [CH2]c1ccccc1 | 3.044 |
| C-C | [CH2]N1CCOC(C=O)C1 + [c]1ccccc1 | 4.174 |
| C-H | O=[C]C1CN(Cc2ccccc2)CCO1 + [H] | 3.900 |
| C-H | O=CC1[CH]N(Cc2ccccc2)CCO1 + [H] | 4.031 |
| C-H | O=CC1CN([CH]c2ccccc2)CCO1 + [H] | 3.699 |
| C-H | O=CC1CN(Cc2[c]cccc2)CCO1 + [H] | 4.913 |
| C-H | O=CC1CN(Cc2c[c]ccc2)CCO1 + [H] | 4.878 |
| C-H | O=CC1CN(Cc2cc[c]cc2)CCO1 + [H] | 4.893 |
| C-H | O=CC1CN(Cc2ccccc2)[CH]CO1 + [H] | 4.093 |
| C-H | O=CC1CN(Cc2ccccc2)C[CH]O1 + [H] | 4.323 |

ClCC1CCCC1

| bond | radicals formed | bond dissociation enthalpy (eV) |
| --- | --- | --- |
| C-Cl | [Cl] + [CH2]C1CCCC1 | 3.691 |
| C-C | [CH2]Cl + [CH]1CCCC1 | 3.708 |
| C-H | Cl[CH]C1CCCC1 + [H] | 4.226 |
| C-H | ClC[C]1CCCC1 + [H] | 4.027 |
| C-H | ClCC1[CH]CCC1 + [H] | 4.215 |
| C-H | ClCC1C[CH]CC1 + [H] | 4.172 |

COC(C)=NCC(C)C

| bond | radicals formed | bond dissociation enthalpy (eV) |
| --- | --- | --- |
| C-O | [CH3] + CC([O])=NCC(C)C | 3.112 |
| C-O | C[O] + C[C]=NCC(C)C | 4.158 |
| C-C | CO[C]=NCC(C)C + [CH3] | 4.113 |
| C-N | COC(C)=[N] + [CH2]C(C)C | 3.504 |
| C-C | [CH2]N=C(C)OC + C[CH]C | 3.369 |
| C-C | C[CH]CN=C(C)OC + [CH3] | 3.885 |
| C-H | [CH2]OC(C)=NCC(C)C + [H] | 4.288 |
| C-H | [CH2]C(=NCC(C)C)OC + [H] | 4.139 |
| C-H | COC(C)=N[CH]C(C)C + [H] | 3.827 |
| C-H | COC(C)=NC[C](C)C + [H] | 4.253 |
| C-H | [CH2]C(C)CN=C(C)OC + [H] | 4.409 |

CN(C)COCC1CC1

| bond | radicals formed | bond dissociation enthalpy (eV) |
| --- | --- | --- |
| C-N | [CH3] + C[N]COCC1CC1 | 3.458 |
| C-N | C[N]C + [CH2]OCC1CC1 | 3.476 |
| C-O | [CH2]N(C)C + [O]CC1CC1 | 3.501 |
| C-O | CN(C)C[O] + [CH2]C1CC1 | 3.568 |
| C-C | [CH2]OCN(C)C + [CH]1CC1 | 4.126 |
| C-H | [CH2]N(C)COCC1CC1 + [H] | 4.016 |
| C-H | CN(C)[CH]OCC1CC1 + [H] | 4.063 |
| C-H | CN(C)CO[CH]C1CC1 + [H] | 4.030 |
| C-H | CN(C)COC[C]1CC1 + [H] | 4.669 |
| C-H | CN(C)COCC1[CH]C1 + [H] | 4.719 |

COc1cncc(OC)c1

| bond | radicals formed | bond dissociation enthalpy (eV) |
| --- | --- | --- |
| C-O | [CH3] + COc1cncc([O])c1 | 2.771 |
| C-O | C[O] + COc1c[c]cnc1 | 4.394 |
| C-H | [CH2]Oc1cncc(OC)c1 + [H] | 4.249 |
| C-H | COc1[c]ncc(OC)c1 + [H] | 4.623 |
| C-H | COc1[c]c(OC)cnc1 + [H] | 4.906 |

CSc1cc2cccc(OC(C)=O)c2[nH]1

| bond | radicals formed | bond dissociation enthalpy (eV) |
| --- | --- | --- |
| C-S | [CH3] + CC(=O)Oc1cccc2cc([S])[nH]c12 | 2.594 |
| C-S | C[S] + CC(=O)Oc1cccc2c[c][nH]c12 | 4.031 |
| C-O | CSc1cc2ccc[c]c2[nH]1 + CC([O])=O | 4.387 |
| C-O | CSc1cc2cccc([O])c2[nH]1 + C[C]=O | 3.006 |
| C-C | CSc1cc2cccc(O[C]=O)c2[nH]1 + [CH3] | 4.072 |
| C-H | [CH2]Sc1cc2cccc(OC(C)=O)c2[nH]1 + [H] | 4.097 |
| C-H | CSc1[c]c2cccc(OC(C)=O)c2[nH]1 + [H] | 5.209 |
| C-H | CSc1cc2[c]ccc(OC(C)=O)c2[nH]1 + [H] | 4.938 |
| C-H | CSc1cc2c[c]cc(OC(C)=O)c2[nH]1 + [H] | 4.920 |
| C-H | CSc1cc2cc[c]c(OC(C)=O)c2[nH]1 + [H] | 4.977 |
| C-H | [CH2]C(=O)Oc1cccc2cc(SC)[nH]c12 + [H] | 4.266 |
| N-H | CSC1=Cc2cccc(OC(C)=O)c2[N]1 + [H] | 3.956 |

CC(C)CC(=O)F

| bond | radicals formed | bond dissociation enthalpy (eV) |
| --- | --- | --- |
| C-C | [CH3] + C[CH]CC(=O)F | 3.873 |
| C-C | C[CH]C + [CH2]C(=O)F | 3.683 |
| C-C | [CH2]C(C)C + O=[C]F | 4.224 |
| C-F | CC(C)C[C]=O + [F] | 5.284 |
| C-H | [CH2]C(C)CC(=O)F + [H] | 4.425 |
| C-H | C[C](C)CC(=O)F + [H] | 4.241 |
| C-H | CC(C)[CH]C(=O)F + [H] | 4.087 |